## Geometry and vibrations, calculated (gas phase, Å, at the energy minimum)

### Cc1c(NO)c(O[C@@](C)(C#N)S(C)(=O)=O)cc2nc[nH]c12, C12H14N4O4S

35
Cc1c(NO)c(O[C@@](C)(C#N)S(C)(=O)=O)cc2nc[nH]c12
H -2.2066 -4.7163 2.5066
N -0.8466 -3.9928 1.0249
H -1.2515 0.1543 2.3464
S 0.4964 3.5113 -0.6745
H -0.5440 1.1731 -1.9586
H 1.3445 -4.1949 -0.7098
C -1.2676 1.5383 -1.2324
H 2.2120 -2.8218 -1.4004
C -0.7889 -0.5186 1.6388
C 1.2234 -3.2117 -1.1649
H 1.9314 4.9313 0.4288
C -0.3950 -2.7254 0.7218
H 1.8468 -0.8156 -3.0255
O 0.3885 1.2997 0.6096
H 1.6995 0.6531 -1.0621
C 1.2625 4.1475 0.7774
N 1.6437 -0.3528 -1.1898
C -1.4955 2.6874 0.9463
N -2.2167 3.1116 1.7447
H 1.8172 3.3469 1.2567
H -0.6174 -4.8453 0.5496
C -1.0368 -1.8906 1.6507
C -1.7096 -3.8613 2.0796
O -0.3815 4.4965 -1.2236
H 0.4965 4.5584 1.4290
O 1.0909 -0.5088 -2.5188
N -1.8535 -2.6317 2.4900
C 0.0761 -0.0582 0.6680
O 1.4942 2.8848 -1.4912
C 0.7285 -0.9010 -0.2586
H -1.8925 2.3040 -1.6869
H -1.8944 0.7157 -0.8970
C -0.5467 2.1408 -0.0388
H 0.6786 -3.3304 -2.1014
C 0.5139 -2.2778 -0.2346

Vibrational wavenumbers, cm⁻¹: 37, 46, 54, 75, 100, 117, 130, 150, 164, 169, 180, 187, 196, 232, 242, 258, 266, 278, 290, 304, 315, 351, 362, 369, 403, 423, 439, 455, 496, 496, 520, 538, 547, 583, 626, 641, 652, 686, 751, 772, 774, 800, 843, 873, 877, 892, 916, 940, 950, 975, 982, 1016, 1058, 1072, 1108, 1115, 1141, 1153, 1158, 1197, 1200, 1204, 1258, 1319, 1344, 1352, 1361, 1371, 1384, 1413, 1415, 1418, 1456, 1461, 1466, 1490, 1493, 1498, 1501, 1506, 1531, 1539, 1649, 1676, 2283, 3037, 3059, 3065, 3105, 3124, 3152, 3157, 3171, 3186, 3212, 3252, 3490, 3682, 3821
Zero-point energy: 165.6 kcal/mol
Entropy at 298.15 K (vibrations below 60 cm^-1 counted as 60): 611.8 J/(mol K)
Rotational constants (GHz): 0.562, 0.198, 0.160

### CCO[C@@H]1CC[C@@H]1CN, C7H15NO

24
CCO[C@@H]1CC[C@@H]1CN
O 0.0797 0.2576 -0.8951
H 1.3796 2.1469 -3.2984
H -1.6906 0.8853 -0.0619
H -1.8599 0.3655 2.6731
H 0.7782 2.1977 -0.8733
C 0.1104 -1.8896 0.9634
C -0.1603 1.0984 1.4851
H 2.1564 0.8192 -2.4270
H -0.0190 -2.6039 1.7789
C 0.3088 1.4855 -1.5608
H 0.9205 0.9668 1.5167
H -0.4057 2.1427 1.6638
H 0.7203 -3.3489 -0.3307
H 0.2275 -1.9760 -1.0568
H 1.0778 -1.3949 1.1179
H 0.7305 0.5069 -3.4220
N 0.0237 -2.6166 -0.3001
C 1.1992 1.2234 -2.7504
H -0.3412 -0.4034 3.1644
H -0.6500 1.9121 -1.8778
H -1.9538 -1.3521 0.8766
C -0.7447 0.4156 0.2316
C -0.8879 0.0229 2.3252
C -0.9995 -0.8611 1.0579

Vibrational wavenumbers, cm⁻¹: 67, 88, 106, 132, 184, 231, 249, 310, 313, 352, 401, 464, 569, 684, 771, 824, 843, 868, 900, 917, 946, 976, 985, 1039, 1084, 1090, 1104, 1149, 1170, 1183, 1191, 1213, 1221, 1248, 1265, 1277, 1305, 1307, 1327, 1372, 1382, 1408, 1440, 1444, 1482, 1493, 1503, 1509, 1512, 1533, 1659, 2979, 2988, 3000, 3024, 3050, 3057, 3066, 3071, 3095, 3119, 3130, 3134, 3135, 3502, 3590
Zero-point energy: 137.3 kcal/mol
Entropy at 298.15 K (vibrations below 60 cm^-1 counted as 60): 412.7 J/(mol K)
Rotational constants (GHz): 2.216, 1.163, 0.833

### CSc1cnccc1Cc1ccccc1, C13H13NS

28
CSc1cnccc1Cc1ccccc1
H 3.0217 0.9808 1.1476
C 2.3941 1.4280 0.3880
C 1.0080 1.3288 0.4784
H 4.0501 2.1800 -0.7556
H 0.3715 3.1104 -2.3276
H -3.0986 -2.5429 1.3263
C 0.3634 0.5730 1.6084
N 2.2711 2.6978 -1.6451
H -2.8752 0.4488 -1.7846
C 0.2629 1.9412 -0.5376
C -1.7957 0.5409 -1.6854
H -1.3607 0.7498 -2.6593
C 0.5403 -1.6481 0.4167
C 0.9437 2.6144 -1.5530
H 1.5574 -1.3935 0.1469
C 2.9731 2.1049 -0.6771
H -1.7352 -4.1257 -0.0035
C 0.0001 -2.8593 0.0001
H -0.4307 1.1766 2.0459
H 0.6015 -3.5440 -0.5812
H -1.3911 -0.3805 -1.2743
H 1.1131 0.4013 2.3827
C -0.2205 -0.7494 1.1646
H -2.1348 -0.3887 2.0527
C -2.0768 -2.2980 1.0723
C -1.3123 -3.1868 0.3246
C -1.5322 -1.0877 1.4884
S -1.5084 1.9276 -0.5592

Vibrational wavenumbers, cm⁻¹: 43, 49, 58, 102, 118, 156, 182, 194, 244, 292, 308, 376, 409, 444, 451, 471, 527, 575, 627, 633, 709, 717, 731, 750, 763, 823, 851, 859, 873, 915, 949, 955, 978, 988, 995, 1000, 1006, 1019, 1050, 1059, 1101, 1125, 1172, 1180, 1197, 1201, 1224, 1246, 1263, 1300, 1334, 1347, 1353, 1371, 1426, 1470, 1477, 1486, 1489, 1509, 1533, 1590, 1624, 1633, 1653, 3048, 3048, 3104, 3144, 3150, 3170, 3171, 3172, 3179, 3188, 3188, 3197, 3208
Zero-point energy: 142.3 kcal/mol
Entropy at 298.15 K (vibrations below 60 cm^-1 counted as 60): 484.2 J/(mol K)
Rotational constants (GHz): 0.937, 0.411, 0.345

### C[C@@H]1CCCCC[C@@H]2CCC[C@@H](C=O)[C@@H]21, C14H24O

39
C[C@@H]1CCCCC[C@@H]2CCC[C@@H](C=O)[C@@H]21
H 1.1405 -0.4428 -1.4068
H -1.0575 -3.0340 0.6749
C -2.1762 -1.4464 -1.2524
C -1.2103 1.7184 2.0106
C 1.4856 -1.0180 -0.5450
H 0.5993 0.6548 1.8105
H -1.4858 -0.6966 1.2540
C -1.5624 -0.1166 -0.7894
H -1.6529 1.0456 2.7461
C -0.1902 0.9919 1.1323
H 2.1445 2.2622 1.4366
C -2.6889 0.8632 -0.6241
H -0.4214 -2.2476 -2.2022
H 2.7610 1.2519 -1.3720
O -2.8471 1.8575 -1.2918
C 1.9447 2.2181 0.3611
C 0.3022 -1.3959 0.3631
H -0.9209 0.2661 -1.5835
C -0.7707 -0.3018 0.5192
H 3.5774 -0.8088 -0.1191
C -1.1135 -2.5256 -1.4031
C 2.8620 1.1839 -0.2842
H 0.7117 -1.5747 1.3630
H -2.0137 2.1605 1.4210
H 2.2173 3.1966 -0.0398
H 1.8752 -1.9503 -0.9597
H -3.4257 0.5941 0.1596
H -0.0680 2.9444 0.2382
H 0.2911 1.6861 -0.8958
H 0.4047 -3.4781 -0.1923
H 3.8930 1.4647 -0.0579
C 2.6590 -0.2750 0.1299
H 2.5677 -0.3396 1.2176
C 0.4503 1.9889 0.1391
H -0.7243 2.5334 2.5483
H -1.5786 -3.4662 -1.7009
C -0.3550 -2.7003 -0.0952
H -2.7056 -1.2912 -2.1941
H -2.9184 -1.7730 -0.5159

Vibrational wavenumbers, cm⁻¹: 49, 78, 99, 106, 164, 185, 205, 235, 249, 269, 276, 312, 316, 336, 356, 380, 385, 417, 457, 477, 510, 553, 621, 645, 746, 788, 819, 843, 853, 871, 882, 908, 929, 941, 959, 978, 994, 1001, 1030, 1042, 1063, 1083, 1090, 1093, 1103, 1112, 1132, 1135, 1163, 1168, 1179, 1205, 1231, 1246, 1258, 1267, 1286, 1289, 1310, 1318, 1327, 1334, 1341, 1368, 1371, 1377, 1382, 1385, 1387, 1396, 1398, 1404, 1408, 1412, 1419, 1420, 1486, 1488, 1492, 1495, 1497, 1501, 1503, 1506, 1511, 1515, 1773, 2888, 2975, 3004, 3010, 3010, 3013, 3017, 3020, 3026, 3029, 3030, 3032, 3043, 3060, 3063, 3068, 3068, 3070, 3074, 3079, 3084, 3096, 3101, 3112
Zero-point energy: 225.7 kcal/mol
Entropy at 298.15 K (vibrations below 60 cm^-1 counted as 60): 493.0 J/(mol K)
Rotational constants (GHz): 0.710, 0.566, 0.390

### C[C@@H]1CCCCC[C@H]2CCC[C@H](C=O)[C@@H]21, C14H24O

39
C[C@@H]1CCCCC[C@H]2CCC[C@H](C=O)[C@@H]21
C 1.5272 0.6116 2.5371
H -1.1033 -1.4745 -0.3462
C 0.2086 -0.7161 -2.4884
C -1.8158 -0.3662 2.1227
C -0.9033 0.1178 -3.1070
H 2.0090 -1.4673 2.1558
H -2.5868 -0.9342 -2.2867
H -1.1268 -0.2394 -4.1137
H -2.4016 -1.2468 1.8537
H 1.1158 -0.6284 -3.0897
O -1.5175 2.7161 -1.4616
C -1.6807 1.9028 -0.5814
H -0.5701 1.1518 -3.1981
H 3.6824 -0.8358 0.2694
H 1.3821 -2.0215 -0.0700
H 3.3755 -0.4449 2.4783
H -1.5827 -0.4311 3.1859
C 2.4239 -0.4788 1.9444
C 0.5150 -0.2909 -1.0494
C 1.7229 -1.0823 -0.5185
C -0.5291 -0.2803 1.3070
H 2.1163 1.5215 2.6738
C 2.7051 -0.3810 0.4402
H -2.4448 0.5136 1.9822
H 0.6428 1.4823 0.8010
H 2.3046 -1.3738 -1.3958
H 0.0582 -1.1579 1.5820
H 2.8125 0.6676 0.1461
H -0.0695 -1.7763 -2.4893
C 0.3035 0.9553 1.6929
H 1.2108 0.2981 3.5358
H -1.6975 2.2357 0.4714
H -0.3162 1.6683 2.2417
H -2.8087 0.2018 -0.2135
H -2.9173 0.7518 -2.6666
C -0.7649 -0.4388 -0.2060
C -1.9070 0.4270 -0.7939
H 0.7945 0.7684 -1.0887
C -2.1669 0.0751 -2.2570

Vibrational wavenumbers, cm⁻¹: 48, 80, 119, 142, 159, 186, 221, 237, 258, 262, 284, 290, 310, 329, 343, 399, 407, 446, 474, 485, 501, 553, 650, 717, 740, 760, 771, 818, 856, 858, 889, 902, 912, 939, 946, 966, 989, 999, 1020, 1043, 1062, 1070, 1078, 1094, 1102, 1113, 1137, 1142, 1151, 1171, 1185, 1213, 1239, 1243, 1255, 1269, 1297, 1302, 1307, 1311, 1334, 1334, 1356, 1365, 1375, 1378, 1380, 1383, 1392, 1393, 1402, 1408, 1409, 1412, 1422, 1434, 1482, 1487, 1489, 1491, 1496, 1503, 1506, 1507, 1511, 1514, 1767, 2936, 2976, 2998, 3006, 3015, 3016, 3018, 3019, 3026, 3028, 3030, 3038, 3045, 3052, 3054, 3057, 3065, 3067, 3073, 3084, 3089, 3100, 3100, 3103
Zero-point energy: 225.8 kcal/mol
Entropy at 298.15 K (vibrations below 60 cm^-1 counted as 60): 487.7 J/(mol K)
Rotational constants (GHz): 0.857, 0.492, 0.397

### C#Cc1c(F)c(NC(=O)N[C@@H]2CCCCN2)cc(/C=N/O)c1Cl, C15H16ClFN4O2

39
C#Cc1c(F)c(NC(=O)N[C@@H]2CCCCN2)cc(/C=N/O)c1Cl
O 1.7630 1.7127 1.2333
N 0.9071 -0.1506 2.2162
C 1.5878 4.0246 -3.0345
H -1.1717 -0.4714 2.1318
C -0.3191 0.8039 -3.5513
C -0.3273 -1.5108 3.8047
H -2.1303 -1.0800 -6.1584
C -0.2459 -1.0127 2.3692
C -1.6094 -0.5407 -5.4069
C 1.0821 0.7102 1.1430
F -0.7960 -0.8973 -2.0068
N -0.1570 -2.0959 1.3912
H 0.0614 -0.6588 0.0461
O 2.7605 5.8190 -2.5613
H 3.2415 6.1402 -1.7955
H 1.2686 0.2570 3.0628
C -1.0153 0.0794 -4.5604
H 1.5469 2.6868 -0.7173
C -1.3923 -3.6114 2.9330
N 0.4353 0.2876 0.0077
C -1.4910 -2.4860 3.9577
H 0.7260 -2.5754 1.5388
H 0.6159 -2.0087 4.0487
H -1.5119 -2.8870 4.9706
H -2.4315 -1.9478 3.8109
Cl 0.1809 2.6997 -5.3896
C -1.2679 -3.0395 1.5257
H -2.1846 -2.5055 1.2624
C 0.9572 2.7269 -2.7790
N 2.2560 4.5991 -2.1094
H 1.4833 4.4903 -4.0079
C 0.4403 0.9318 -1.2251
H -0.5135 -4.2264 3.1475
C 1.0266 2.1600 -1.4990
H -0.4425 -0.6636 4.4839
C -0.2227 0.2853 -2.2701
C 0.2874 2.0476 -3.7946
H -2.2642 -4.2640 2.9946
H -1.1339 -3.8284 0.7876

Vibrational wavenumbers, cm⁻¹: 15, 28, 38, 47, 70, 78, 87, 97, 112, 115, 157, 163, 185, 226, 240, 245, 253, 287, 307, 345, 346, 356, 368, 385, 395, 418, 431, 432, 452, 478, 492, 529, 542, 592, 601, 632, 639, 665, 666, 685, 728, 750, 756, 782, 798, 822, 849, 869, 899, 912, 935, 939, 945, 961, 965, 996, 1008, 1042, 1073, 1082, 1119, 1137, 1162, 1172, 1198, 1211, 1243, 1254, 1286, 1297, 1299, 1303, 1334, 1339, 1366, 1371, 1379, 1390, 1395, 1405, 1446, 1459, 1462, 1479, 1491, 1493, 1495, 1499, 1508, 1595, 1636, 1650, 1674, 1775, 2174, 2977, 3023, 3023, 3030, 3037, 3077, 3084, 3092, 3104, 3164, 3255, 3396, 3463, 3483, 3619, 3840
Zero-point energy: 189.4 kcal/mol
Entropy at 298.15 K (vibrations below 60 cm^-1 counted as 60): 648.3 J/(mol K)
Rotational constants (GHz): 0.387, 0.120, 0.093